## Isomers, computed (gas phase, 298.15 K)

### C8H8FN (±0.8 kJ/mol)

isomer	relative enthalpy (kJ/mol)
N#CC/C=C/C=C/C=C\F	0.0
N#CC/C=C/C=C/C=C/F	1.3
N#CC/C=C/C=C\C=C\F	6.7
N#CC/C=C/C=C\C=C/F	9.2

### C8H9NO (±1.9 kJ/mol)

isomer	relative enthalpy (kJ/mol)
C#C[C@H]1CCC[C@H](C#N)O1	0.0
C#Cc1cocc1N(C)C	53.0

### C16H14N6O2 (±1.4 kJ/mol)

isomer	relative enthalpy (kJ/mol)
CC(=O)c1cnc(N(C)c2ccncn2)c2ncc(/C=N/O)cc12	0.0
CC(=O)c1cnc(N(C)c2ccncn2)c2ncc(/C=N\O)cc12	10.7